# Isomers of C7H12O4, computed (gas phase, 298.15 K, ±0.2 kcal/mol)

isomer,ΔH relative to the lowest isomer listed (kcal/mol)
COC(=O)[C@H]1CO[C@@H](CO)C1,0.0
COC(=O)[C@H]1CO[C@H](CO)C1,1.3